A distorted molecule: computed forces (eV/Å, ±0.009) and positions (Å); atoms in the order of the SMILES, hydrogens last

OCC/C=C/c1ccc(C(F)(F)F)cc1

Energy above the relaxed shape: 0.720 eV

atom  Fx (eV/Å)  Fy (eV/Å)  Fz (eV/Å)  x (Å)   y (Å)   z (Å)
O1    -0.002     0.010      0.006      0.565   -3.472  -2.136
C2    0.006      -0.023     0.002      -0.705  -3.862  -1.649
C3    0.001      0.002      0.003      -1.681  -2.691  -1.594
C4    -0.005     0.028      -0.024     -1.209  -1.646  -0.635
C5    -0.011     -0.041     0.013      -0.682  -0.475  -1.014
C6    0.015      0.031      0.024      -0.146  0.563   -0.126
C7    0.029      0.000      -0.027     0.698   1.539   -0.664
C8    -0.096     -0.112     -0.031     1.260   2.523   0.137
C9    -0.044     0.108      -0.707     0.973   2.547   1.496
C10   -0.749     1.723      -8.012     1.547   3.634   2.355
F11   -0.523     0.904      -0.636     0.798   4.746   2.316
F12   0.629      -3.036     10.232     1.620   3.311   3.484
F13   0.740      0.400      -0.839     2.776   3.983   1.958
C14   0.076      0.044      -0.017     0.118   1.597   2.048
C15   -0.033     -0.051     0.005      -0.435  0.615   1.242
H16   0.003      -0.007     -0.010     0.859   -2.723  -1.610
H17   -0.003     0.002      0.001      -1.070  -4.622  -2.337
H18   0.001      0.005      0.003      -0.616  -4.320  -0.658
H19   -0.007     -0.001     0.003      -2.660  -3.069  -1.290
H20   0.000      0.006      -0.004     -1.778  -2.267  -2.594
H21   0.002      -0.002     0.013      -1.252  -1.900  0.420
H22   0.002      0.000      -0.013     -0.619  -0.261  -2.076
H23   -0.006     -0.002     -0.002     0.926   1.515   -1.721
H24   -0.003     0.010      0.010      1.923   3.261   -0.290
H25   -0.036     -0.015     0.020      -0.109  1.626   3.103
H26   0.015      0.017      -0.013     -1.109  -0.109  1.679

Bond to hydrogen, length, relaxed length, force on H away from its neighbour:
O1–H16 0.961 0.961 -0.010
C2–H17 1.088 1.088 -0.001
C2–H18 1.095 1.095 0.001
C3–H19 1.093 1.093 0.007
C3–H20 1.090 1.090 0.006
C4–H21 1.086 1.086 0.013
C5–H22 1.085 1.085 0.013
C7–H23 1.082 1.082 0.001
C8–H24 1.080 1.080 0.001
C14–H25 1.080 1.080 0.027
C15–H26 1.081 1.081 -0.026